Computed bond lengths and angles (gas phase, atoms numbered as in the SMILES, hydrogens last)

NC[C@H]1CC[C@@H]1N

bond,length (Å)
N1-C2,1.462
C2-C3,1.507
C3-C4,1.543
C4-C5,1.546
C5-C6,1.548
C6-N7,1.447
C6-C3,1.539
N1-H8,1.010
N1-H9,1.013
C2-H10,1.099
C2-H11,1.092
C3-H12,1.094
C4-H13,1.090
C4-H14,1.087
C5-H15,1.091
C5-H16,1.088
C6-H17,1.094
N7-H18,1.012
N7-H19,1.012

angle,value (degrees)
N1-C2-C3,109.0
C2-C3-C4,121.1
C2-C3-C6,118.3
C4-C3-C6,87.7
C3-C4-C5,88.1
C4-C5-C6,87.3
C5-C6-N7,123.9
C5-C6-C3,88.1
N7-C6-C3,117.2

O=C(O)c1ccc(F)cc1

bond,length (Å)
O1=C2,1.205
C2-O3,1.349
C2-C4,1.481
C4:C5,1.394
C5:C6,1.388
C6:C7,1.384
C7-F8,1.339
C7:C9,1.385
C9:C10,1.386
C10:C4,1.394
O3-H11,0.965
C5-H12,1.079
C6-H13,1.079
C9-H14,1.079
C10-H15,1.080

angle,value (degrees)
O1-C2-O3,122.3
O1-C2-C4,124.7
O3-C2-C4,113.0
C2-C4-C5,121.9
C2-C4-C10,117.9
C5-C4-C10,120.2
C4-C5-C6,120.1
C5-C6-C7,118.4
C6-C7-F8,118.6
C6-C7-C9,122.7
F8-C7-C9,118.6
C7-C9-C10,118.3
C9-C10-C4,120.3

NC(=O)[C@H]1C[C@H](Cl)OC1=O

bond,length (Å)
N1-C2,1.352
C2=O3,1.214
C2-C4,1.526
C4-C5,1.519
C5-C6,1.519
C6-Cl7,1.790
C6-O8,1.413
O8-C9,1.360
C9=O10,1.196
C9-C4,1.518
N1-H11,1.004
N1-H12,1.008
C4-H13,1.093
C5-H14,1.083
C5-H15,1.089
C6-H16,1.082

angle,value (degrees)
N1-C2-O3,124.5
N1-C2-C4,115.0
O3-C2-C4,120.5
C2-C4-C5,113.7
C2-C4-C9,114.8
C5-C4-C9,103.1
C4-C5-C6,101.8
C5-C6-Cl7,111.2
C5-C6-O8,106.1
Cl7-C6-O8,109.1
C6-O8-C9,110.2
O8-C9-O10,121.9
O8-C9-C4,109.3
O10-C9-C4,128.8